**Deprotonation enthalpies, calculated (isolated molecules, 298.15 K, machine-learned potential, ±2 kJ/mol)**

NC(=O)CCCCCC1CC1:

{"ion_formed": "[NH-]C(=O)CCCCCC1CC1", "atom": "N", "deprotonation_enthalpy_kj_per_mol": 1490.4}
{"ion_formed": "NC(=O)[CH-]CCCCC1CC1", "atom": "C", "deprotonation_enthalpy_kj_per_mol": 1566.8}

CNc1cccc(SC)c1:

{"ion_formed": "C[N-]c1cccc(SC)c1", "atom": "N", "deprotonation_enthalpy_kj_per_mol": 1507.8}